Calculated bond lengths and angles (isolated molecules, atoms numbered as in the SMILES, hydrogens last)

CC(=O)NC[C@H](Cl)C(N)=O

| bond | length (Å) |
| --- | --- |
| C1-C2 | 1.507 |
| C2=O3 | 1.220 |
| C2-N4 | 1.362 |
| N4-C5 | 1.442 |
| C5-C6 | 1.522 |
| C6-Cl7 | 1.791 |
| C6-C8 | 1.529 |
| C8-N9 | 1.351 |
| C8=O10 | 1.218 |
| C1-H11 | 1.087 |
| C1-H12 | 1.088 |
| C1-H13 | 1.088 |
| N4-H14 | 1.005 |
| C5-H15 | 1.086 |
| C5-H16 | 1.087 |
| C6-H17 | 1.089 |
| N9-H18 | 1.003 |
| N9-H19 | 1.004 |

| angle | value (degrees) |
| --- | --- |
| C1-C2-O3 | 122.3 |
| C1-C2-N4 | 115.5 |
| O3-C2-N4 | 122.1 |
| C2-N4-C5 | 120.2 |
| N4-C5-C6 | 111.0 |
| C5-C6-Cl7 | 109.6 |
| C5-C6-C8 | 111.8 |
| Cl7-C6-C8 | 110.5 |
| C6-C8-N9 | 115.8 |
| C6-C8-O10 | 120.9 |
| N9-C8-O10 | 123.2 |

CC(=O)NC[C@H](Cl)CN

| bond | length (Å) |
| --- | --- |
| C1-C2 | 1.507 |
| C2=O3 | 1.222 |
| C2-N4 | 1.357 |
| N4-C5 | 1.445 |
| C5-C6 | 1.521 |
| C6-Cl7 | 1.800 |
| C6-C8 | 1.520 |
| C8-N9 | 1.456 |
| C1-H10 | 1.086 |
| C1-H11 | 1.089 |
| C1-H12 | 1.088 |
| N4-H13 | 1.004 |
| C5-H14 | 1.089 |
| C5-H15 | 1.088 |
| C6-H16 | 1.087 |
| C8-H17 | 1.095 |
| C8-H18 | 1.089 |
| N9-H19 | 1.009 |
| N9-H20 | 1.014 |

| angle | value (degrees) |
| --- | --- |
| C1-C2-O3 | 121.8 |
| C1-C2-N4 | 115.5 |
| O3-C2-N4 | 122.6 |
| C2-N4-C5 | 122.4 |
| N4-C5-C6 | 113.5 |
| C5-C6-Cl7 | 109.0 |
| C5-C6-C8 | 114.0 |
| Cl7-C6-C8 | 108.9 |
| C6-C8-N9 | 108.7 |

CC(=O)NC[C@H](Cl)N(C)C

| bond | length (Å) |
| --- | --- |
| C1-C2 | 1.507 |
| C2=O3 | 1.218 |
| C2-N4 | 1.364 |
| N4-C5 | 1.441 |
| C5-C6 | 1.519 |
| C6-Cl7 | 1.900 |
| C6-N8 | 1.395 |
| N8-C9 | 1.453 |
| N8-C10 | 1.453 |
| C1-H11 | 1.088 |
| C1-H12 | 1.089 |
| C1-H13 | 1.086 |
| N4-H14 | 1.004 |
| C5-H15 | 1.087 |
| C5-H16 | 1.089 |
| C6-H17 | 1.085 |
| C9-H18 | 1.096 |
| C9-H19 | 1.088 |
| C9-H20 | 1.088 |
| C10-H21 | 1.087 |
| C10-H22 | 1.096 |
| C10-H23 | 1.086 |

| angle | value (degrees) |
| --- | --- |
| C1-C2-O3 | 122.6 |
| C1-C2-N4 | 115.5 |
| O3-C2-N4 | 122.0 |
| C2-N4-C5 | 120.2 |
| N4-C5-C6 | 112.2 |
| C5-C6-Cl7 | 105.8 |
| C5-C6-N8 | 115.1 |
| Cl7-C6-N8 | 112.8 |
| C6-N8-C9 | 113.6 |
| C6-N8-C10 | 116.5 |
| C9-N8-C10 | 111.9 |

CC(=O)NC[C@H](Cl)c1ccc(F)cc1

| bond | length (Å) |
| --- | --- |
| C1-C2 | 1.507 |
| C2=O3 | 1.219 |
| C2-N4 | 1.362 |
| N4-C5 | 1.442 |
| C5-C6 | 1.526 |
| C6-Cl7 | 1.800 |
| C6-C8 | 1.501 |
| C8:C9 | 1.393 |
| C9:C10 | 1.391 |
| C10:C11 | 1.382 |
| C11-F12 | 1.342 |
| C11:C13 | 1.384 |
| C13:C14 | 1.389 |
| C14:C8 | 1.394 |
| C1-H15 | 1.087 |
| C1-H16 | 1.087 |
| C1-H17 | 1.088 |
| N4-H18 | 1.003 |
| C5-H19 | 1.089 |
| C5-H20 | 1.089 |
| C6-H21 | 1.087 |
| C9-H22 | 1.082 |
| C10-H23 | 1.080 |
| C13-H24 | 1.080 |
| C14-H25 | 1.081 |

| angle | value (degrees) |
| --- | --- |
| C1-C2-O3 | 122.4 |
| C1-C2-N4 | 115.9 |
| O3-C2-N4 | 121.7 |
| C2-N4-C5 | 119.9 |
| N4-C5-C6 | 113.2 |
| C5-C6-Cl7 | 108.7 |
| C5-C6-C8 | 111.6 |
| Cl7-C6-C8 | 111.7 |
| C6-C8-C9 | 118.7 |
| C6-C8-C14 | 121.9 |
| C9-C8-C14 | 119.2 |
| C8-C9-C10 | 120.9 |
| C9-C10-C11 | 118.4 |
| C10-C11-F12 | 118.9 |